Computed conformers (isolated molecules, atoms numbered as in the SMILES, hydrogens last, ±0.1 kcal/mol):

CCO[C@@](O)(CO)O/N=C\[C@@H](c1nnc(C=O)s1)S(C)(=O)=O

conformer  shape                                                                                                                         relative energy (kcal/mol)
1          C1-C2-O3-C4 167°; C2-O3-C4-O5 51°; O3-C4-O5-H28 162°; O3-C4-C6-O7 -173°; C4-C6-O7-H31 170°; hydrogen bond O5-H···O7 2.14 Å    0.00
2          C1-C2-O3-C4 166°; C2-O3-C4-O5 -54°; O3-C4-O5-H28 -72°; O3-C4-C6-O7 -179°; C4-C6-O7-H31 49°; hydrogen bond O5-H···N9 2.09 Å    0.04
3          C1-C2-O3-C4 73°; C2-O3-C4-O5 38°; O3-C4-O5-H28 92°; O3-C4-C6-O7 -73°; C4-C6-O7-H31 68°; hydrogen bond O5-H···O7 2.19 Å        1.31
4          C1-C2-O3-C4 174°; C2-O3-C4-O5 -66°; O3-C4-O5-H28 -67°; O3-C4-C6-O7 43°; C4-C6-O7-H31 170°                                     2.27
5          C1-C2-O3-C4 106°; C2-O3-C4-O5 -47°; O3-C4-O5-H28 160°; O3-C4-C6-O7 -168°; C4-C6-O7-H31 -176°; hydrogen bond O5-H···O7 2.04 Å  2.68

CCO[C@@](O)(CO)O/N=C\[C@H](c1nnc(C=O)s1)S(C)(=O)=O

conformer  shape                                                                                                                       relative energy (kcal/mol)
1          C1-C2-O3-C4 -169°; C2-O3-C4-O5 52°; O3-C4-O5-H28 91°; O3-C4-C6-O7 -83°; C4-C6-O7-H31 -162°; hydrogen bond O5-H···O7 2.01 Å  0.00
2          C1-C2-O3-C4 169°; C2-O3-C4-O5 50°; O3-C4-O5-H28 -132°; O3-C4-C6-O7 176°; C4-C6-O7-H31 67°; hydrogen bond O5-H···N9 1.89 Å   0.46
3          C1-C2-O3-C4 171°; C2-O3-C4-O5 52°; O3-C4-O5-H28 85°; O3-C4-C6-O7 -71°; C4-C6-O7-H31 70°; hydrogen bond O5-H···O7 2.18 Å     1.13
4          C1-C2-O3-C4 -70°; C2-O3-C4-O5 -163°; O3-C4-O5-H28 -49°; O3-C4-C6-O7 -173°; C4-C6-O7-H31 50°                                 3.04

CCO[C@@](O)(Cc1cnccc1Cl)[C@H]1N[C@H]2C[C@H]2N1

conformer  shape                                                                                                                                                       relative energy (kcal/mol)
1          C1-C2-O3-C4 -166°; C2-O3-C4-O5 -22°; O3-C4-O5-H25 -86°; O3-C4-C6-C7 -59°; C4-C6-C7-C8 87°; hydrogen bond O5-H···N19 2.22 Å                                  0.00
2          C1-C2-O3-C4 174°; C2-O3-C4-O5 29°; O3-C4-O5-H25 -81°; O3-C4-C6-C7 56°; C4-C6-C7-C8 -81°; hydrogen bond O5-H···N19 2.10 Å; hydrogen bond N15-H···O3 2.17 Å   1.81
3          C1-C2-O3-C4 169°; C2-O3-C4-O5 33°; O3-C4-O5-H25 -83°; O3-C4-C6-C7 -179°; C4-C6-C7-C8 78°; hydrogen bond O5-H···N19 2.08 Å; hydrogen bond N15-H···O3 2.11 Å  2.16
4          C1-C2-O3-C4 -169°; C2-O3-C4-O5 64°; O3-C4-O5-H25 58°; O3-C4-C6-C7 75°; C4-C6-C7-C8 -59°                                                                     2.23
5          C1-C2-O3-C4 -166°; C2-O3-C4-O5 -166°; O3-C4-O5-H25 -71°; O3-C4-C6-C7 -175°; C4-C6-C7-C8 76°; hydrogen bond O5-H···N15 2.15 Å                                2.23

CCO[C@@](O)(F)[C@@H](/C=N/O)c1nnon1

conformer  shape                                                                                                                        relative energy (kcal/mol)
1          C1-C2-O3-C4 -174°; C2-O3-C4-O5 -52°; O3-C4-O5-H21 179°; O3-C4-C7-C8 62°; C4-C7-C8-N9 -126°; hydrogen bond O5-H···N15 2.11 Å  0.00
2          C1-C2-O3-C4 -179°; C2-O3-C4-O5 -52°; O3-C4-O5-H21 -73°; O3-C4-C7-C8 66°; C4-C7-C8-N9 29°; hydrogen bond O5-H···N9 1.99 Å     1.31
3          C1-C2-O3-C4 109°; C2-O3-C4-O5 -49°; O3-C4-O5-H21 -73°; O3-C4-C7-C8 66°; C4-C7-C8-N9 29°; hydrogen bond O5-H···N9 1.98 Å      1.95
4          C1-C2-O3-C4 170°; C2-O3-C4-O5 -58°; O3-C4-O5-H21 -55°; O3-C4-C7-C8 -51°; C4-C7-C8-N9 120°; hydrogen bond O5-H···N15 2.19 Å   2.10
5          C1-C2-O3-C4 -104°; C2-O3-C4-O5 -56°; O3-C4-O5-H21 -69°; O3-C4-C7-C8 68°; C4-C7-C8-N9 22°; hydrogen bond O5-H···N9 1.97 Å     2.15